# Electron affinities of radicals, calculated (gas phase, 298.15 K, ±2 kJ/mol)

radical,anion,electron affinity (kJ/mol)
C=C[CH]C(=O)C=CCCN,C=C[CH-]C(=O)C=CCCN,204.9
[CH2]S(=O)(=O)CSSCCF,[CH2-]S(=O)(=O)CSSCCF,263.6
CS(=O)(=O)[CH]SSCCF,CS(=O)(=O)[CH-]SSCCF,282.7